Calculated reaction enthalpies from bond strengths (isolated molecules, 298.15 K, bond dissociation enthalpies in kJ/mol, ±3 kJ/mol):

CN(C)c1cccc(SCc2ccccc2)c1 + chlorine (ClCl) -> CN(CCl)c1cccc(SCc2ccccc2)c1 + hydrogen chloride (Cl): ΔH -140.0 kJ/mol
  broken: C-H in CN(C)c1cccc(SCc2ccccc2)c1 376.0, Cl-Cl in chlorine (ClCl) 242.0
  formed: C-Cl in CN(CCl)c1cccc(SCc2ccccc2)c1 326.9, H-Cl in hydrogen chloride (Cl) 431.1